Computed positions (bohr), relaxed molecules. Atoms in the order of the SMILES, hydrogens last

# CC(=O)CCO/C=C/[SiH3]

C7=C8 E: O6 and Si9 on opposite sides

Positions:
C1 3.272 4.874 -2.932
C2 0.548 4.287 -2.400
O3 -0.765 5.607 -1.072
C4 -0.541 1.896 -3.568
C5 -1.344 0.088 -1.508
O6 0.899 -0.659 -0.225
C7 0.604 -2.236 1.761
C8 -1.548 -3.208 2.678
Si9 -1.468 -5.330 5.438
H10 3.819 6.623 -2.012
H11 3.577 5.012 -4.966
H12 4.429 3.312 -2.246
H13 0.814 0.980 -4.817
H14 -2.199 2.434 -4.666
H15 -2.282 -1.577 -2.289
H16 -2.620 1.033 -0.191
H17 2.429 -2.662 2.581
H18 -3.330 -2.719 1.799
H19 -2.509 -7.846 4.822
H20 1.186 -5.616 6.253
H21 -2.970 -4.301 7.553

# C=C(CO/C=C\CF)SC

C5=C6 Z: O4 and C7 on the same side

Positions:
C1 -1.473 -1.583 -5.163
C2 -1.392 0.281 -3.458
C3 -3.153 0.284 -1.230
O4 -1.871 0.044 1.132
C5 -0.670 -2.196 1.465
C6 1.093 -2.524 3.237
C7 1.999 -0.469 4.920
F8 4.523 0.094 4.369
S9 0.566 2.912 -4.032
C10 1.926 3.597 -0.974
H11 -2.844 -3.091 -4.984
H12 -0.219 -1.611 -6.775
H13 -4.513 -1.259 -1.433
H14 -4.168 2.067 -1.105
H15 -1.261 -3.720 0.228
H16 1.914 -4.382 3.432
H17 1.944 -1.026 6.901
H18 0.907 1.249 4.655
H19 2.951 1.980 -0.236
H20 3.244 5.136 -1.320
H21 0.502 4.213 0.367

# COC(=O)CC(=O)P(C)C

Positions:
C1 1.679 3.403 -5.370
O2 0.801 3.645 -2.819
C3 -1.163 2.161 -2.244
O4 -2.195 0.779 -3.732
C5 -1.846 2.413 0.509
C6 0.052 1.071 2.228
O7 0.817 2.099 4.123
P8 1.219 -2.082 1.237
C9 -1.824 -3.711 0.824
C10 2.220 -3.224 4.338
H11 0.187 3.909 -6.687
H12 2.273 1.470 -5.729
H13 3.260 4.693 -5.529
H14 -1.886 4.390 1.070
H15 -3.699 1.562 0.781
H16 -1.438 -5.715 0.544
H17 -2.759 -3.001 -0.864
H18 -3.059 -3.497 2.458
H19 0.718 -3.068 5.734
H20 3.829 -2.112 4.970
H21 2.807 -5.190 4.162